## Bond lengths and angles (calculated, gas phase, atoms numbered as in the SMILES, hydrogens last)

### Cc1ccc(/C=C\c2ccc([N+](=O)[O-])cc2)cc1

| bond | length (Å) |
| --- | --- |
| C1-C2 | 1.502 |
| C2:C3 | 1.394 |
| C3:C4 | 1.389 |
| C4:C5 | 1.397 |
| C5-C6 | 1.472 |
| C6=C7 | 1.343 |
| C7-C8 | 1.472 |
| C8:C9 | 1.400 |
| C9:C10 | 1.386 |
| C10:C11 | 1.388 |
| C11-N12 | 1.466 |
| N12=O13 | 1.223 |
| N12-O14 | 1.223 |
| C11:C15 | 1.386 |
| C15:C16 | 1.387 |
| C5:C17 | 1.397 |
| C17:C18 | 1.388 |
| C18:C2 | 1.395 |
| C16:C8 | 1.398 |

| angle | value (degrees) |
| --- | --- |
| C1-C2-C3 | 120.9 |
| C1-C2-C18 | 121.0 |
| C3-C2-C18 | 118.1 |
| C2-C3-C4 | 120.9 |
| C3-C4-C5 | 120.9 |
| C4-C5-C6 | 119.5 |
| C4-C5-C17 | 118.2 |
| C6-C5-C17 | 122.3 |
| C5-C6-C7 | 128.1 |
| C6-C7-C8 | 127.8 |
| C7-C8-C9 | 121.9 |
| C7-C8-C16 | 119.3 |
| C9-C8-C16 | 118.8 |
| C8-C9-C10 | 120.9 |

### COC(=O)[C@@H]1C[C@@H](NCc2ccc3cc(C=O)ccc3c2)CN1

| bond | length (Å) |
| --- | --- |
| C1-O2 | 1.434 |
| O2-C3 | 1.340 |
| C3=O4 | 1.206 |
| C3-C5 | 1.522 |
| C5-C6 | 1.528 |
| C6-C7 | 1.533 |
| C7-N8 | 1.451 |
| N8-C9 | 1.454 |
| C9-C10 | 1.510 |
| C10:C11 | 1.415 |
| C11:C12 | 1.371 |
| C12:C13 | 1.415 |
| C13:C14 | 1.415 |
| C14:C15 | 1.374 |
| C15-C16 | 1.474 |
| C16=O17 | 1.210 |
| C15:C18 | 1.418 |
| C18:C19 | 1.366 |
| C19:C20 | 1.422 |
| C20:C21 | 1.414 |
| C7-C22 | 1.527 |
| C22-N23 | 1.474 |
| N23-C5 | 1.459 |
| C21:C10 | 1.374 |
| C20:C13 | 1.419 |

| angle | value (degrees) |
| --- | --- |
| C1-O2-C3 | 114.5 |
| O2-C3-O4 | 123.6 |
| O2-C3-C5 | 111.7 |
| O4-C3-C5 | 124.7 |
| C3-C5-C6 | 111.2 |
| C3-C5-N23 | 111.7 |
| C6-C5-N23 | 104.3 |
| C5-C6-C7 | 101.3 |
| C6-C7-N8 | 118.0 |
| C6-C7-C22 | 102.0 |
| N8-C7-C22 | 111.7 |
| C7-N8-C9 | 114.1 |
| N8-C9-C10 | 112.4 |
| C9-C10-C11 | 119.2 |

### N#C[C@@H]1C=C1C(N)=O

| bond | length (Å) |
| --- | --- |
| N1#C2 | 1.158 |
| C2-C3 | 1.451 |
| C3-C4 | 1.511 |
| C4=C5 | 1.290 |
| C5-C6 | 1.478 |
| C6-N7 | 1.356 |
| C6=O8 | 1.211 |
| C5-C3 | 1.510 |

| angle | value (degrees) |
| --- | --- |
| N1-C2-C3 | 178.0 |
| C2-C3-C4 | 119.9 |
| C2-C3-C5 | 119.1 |
| C4-C3-C5 | 50.6 |
| C3-C4-C5 | 64.7 |
| C4-C5-C6 | 150.2 |
| C4-C5-C3 | 64.7 |
| C6-C5-C3 | 144.9 |
| C5-C6-N7 | 113.4 |
| C5-C6-O8 | 121.8 |
| N7-C6-O8 | 124.7 |

### CC(=O)Nc1ccccc1C(N)=O

| bond | length (Å) |
| --- | --- |
| C1-C2 | 1.510 |
| C2=O3 | 1.216 |
| C2-N4 | 1.371 |
| N4-C5 | 1.393 |
| C5:C6 | 1.400 |
| C6:C7 | 1.386 |
| C7:C8 | 1.391 |
| C8:C9 | 1.384 |
| C9:C10 | 1.398 |
| C10-C11 | 1.490 |
| C11-N12 | 1.360 |
| C11=O13 | 1.228 |
| C10:C5 | 1.413 |

| angle | value (degrees) |
| --- | --- |
| C1-C2-O3 | 122.0 |
| C1-C2-N4 | 113.3 |
| O3-C2-N4 | 124.7 |
| C2-N4-C5 | 128.4 |
| N4-C5-C6 | 122.2 |
| N4-C5-C10 | 118.7 |
| C6-C5-C10 | 119.1 |
| C5-C6-C7 | 120.3 |
| C6-C7-C8 | 121.1 |
| C7-C8-C9 | 118.9 |
| C8-C9-C10 | 121.5 |
| C9-C10-C11 | 119.8 |
| C9-C10-C5 | 119.1 |
| C11-C10-C5 | 121.1 |

### C=C[C@@H](OC/C=C/CC#N)c1ccc(C#N)cc1

| bond | length (Å) |
| --- | --- |
| C1=C2 | 1.332 |
| C2-C3 | 1.502 |
| C3-O4 | 1.421 |
| O4-C5 | 1.413 |
| C5-C6 | 1.500 |
| C6=C7 | 1.330 |
| C7-C8 | 1.505 |
| C8-C9 | 1.461 |
| C9#N10 | 1.156 |
| C3-C11 | 1.511 |
| C11:C12 | 1.396 |
| C12:C13 | 1.385 |
| C13:C14 | 1.397 |
| C14-C15 | 1.434 |
| C15#N16 | 1.158 |
| C14:C17 | 1.394 |
| C17:C18 | 1.390 |
| C18:C11 | 1.392 |

| angle | value (degrees) |
| --- | --- |
| C1-C2-C3 | 123.3 |
| C2-C3-O4 | 110.7 |
| C2-C3-C11 | 111.0 |
| O4-C3-C11 | 108.1 |
| C3-O4-C5 | 113.0 |
| O4-C5-C6 | 113.3 |
| C5-C6-C7 | 124.0 |
| C6-C7-C8 | 125.1 |
| C7-C8-C9 | 113.2 |
| C8-C9-N10 | 178.5 |
| C3-C11-C12 | 119.0 |
| C3-C11-C18 | 121.5 |
| C12-C11-C18 | 119.5 |
| C11-C12-C13 | 120.7 |